## Torsional profiles, computed (gas phase, the rest relaxed at each angle, atoms numbered as in the SMILES, hydrogens last, machine-learned potential, ±0.1 kcal/mol)

### c1cc(-c2cncs2)ccn1

C2-C3-C4-C5 angle (degrees),energy (kcal/mol)
0,0.1
60,1.2
120,1.2
180,0.1
240,1.2
300,1.2

### Cc1ccc(/C=N/N)cc1

C4-C5-C6-N7 angle (degrees),energy (kcal/mol)
0,0.0
60,3.8
120,3.8
180,0.0
240,3.8
300,3.8

### Clc1ccc(-c2cnc[nH]2)cc1

C4-C5-C6-C7 angle (degrees),energy (kcal/mol)
0,0.2
60,1.2
120,1.1
180,0.2
240,1.1
300,1.2

### C=C/C=C/c1ccco1

C1-C2-C3-C4 angle (degrees),energy (kcal/mol)
0,3.4
60,4.4
120,5.8
180,0.0
240,5.8
300,4.4

### CC(=O)/C=C/C=C=O

C4-C5-C6-C7 angle (degrees),energy (kcal/mol)
0,1.4
60,4.8
120,6.0
180,0.0
240,6.0
300,4.8